# Calculated bond strengths of CCCCc1cccc(F)c1 (isolated molecules, 298.15 K, ±0.02 eV)

bond  radicals formed                              bond dissociation enthalpy (eV)
C-C   [CH2]CC + [CH2]c1cccc(F)c1                   3.355
C-H   CCC[CH]c1cccc(F)c1 + [H] (hydrogen atom)     3.816
C-C   [CH2]C (ethyl radical) + [CH2]Cc1cccc(F)c1   3.867
C-C   [CH3] (methyl radical) + [CH2]CCc1cccc(F)c1  3.883
C-H   C[CH]CCc1cccc(F)c1 + [H] (hydrogen atom)     4.283
C-H   CC[CH]Cc1cccc(F)c1 + [H] (hydrogen atom)     4.310
C-H   [CH2]CCCc1cccc(F)c1 + [H] (hydrogen atom)    4.402
C-C   [CH2]CCC + Fc1c[c]ccc1                       4.473
C-H   CCCCc1c[c]cc(F)c1 + [H] (hydrogen atom)      4.891
C-H   CCCCc1[c]ccc(F)c1 + [H] (hydrogen atom)      4.922
C-H   CCCCc1[c]c(F)ccc1 + [H] (hydrogen atom)      4.989
C-H   CCCCc1cc[c]c(F)c1 + [H] (hydrogen atom)      5.005
C-F   CCCCc1c[c]ccc1 + [F] (fluorine atom)         5.489